# Effects of one substituent (computed, isolated molecules, 298.15 K, ±2 kJ/mol)

## Bond dissociation enthalpy

substituent,molecule,product,bond dissociation enthalpy (kJ/mol)
H,C#CCOC(=O)NC,C#CCOC(=O)[N]C + [H],451
tert-butyl,C#CCOC(=O)NCC(C)(C)C,C#CCOC(=O)[N]CC(C)(C)C + [H],451
ethyl,C#CCOC(=O)NCCC,C#CCOC(=O)[N]CCC + [H],451
methyl,C#CCOC(=O)NCC,C#CCOC(=O)[N]CC + [H],452
aminomethyl,C#CCOC(=O)NCCN,C#CCOC(=O)[N]CCN + [H],452
isopropyl,C#CCOC(=O)NCC(C)C,C#CCOC(=O)[N]CC(C)C + [H],453
dimethylamino,C#CCOC(=O)NCN(C)C,C#CCOC(=O)[N]CN(C)C + [H],453
methylthio,C#CCOC(=O)NCSC,C#CCOC(=O)[N]CSC + [H],454
benzyl,C#CCOC(=O)NCCc1ccccc1,C#CCOC(=O)[N]CCc1ccccc1 + [H],455
carbamoyl,C#CCOC(=O)NCC(N)=O,C#CCOC(=O)[N]CC(N)=O + [H],458
methoxycarbonyl,C#CCOC(=O)NCC(=O)OC,C#CCOC(=O)[N]CC(=O)OC + [H],459
trifluoromethyl,C#CCOC(=O)NCC(F)(F)F,C#CCOC(=O)[N]CC(F)(F)F + [H],459
bromo,C#CCOC(=O)NCBr,C#CCOC(=O)[N]CBr + [H],460
methoxy,C#CCOC(=O)NCOC,C#CCOC(=O)[N]COC + [H],460
fluoro,C#CCOC(=O)NCF,C#CCOC(=O)[N]CF + [H],464
formyl,C#CCOC(=O)NCC=O,C#CCOC(=O)[N]CC=O + [H],464
carboxy,C#CCOC(=O)NCC(=O)O,C#CCOC(=O)[N]CC(=O)O + [H],465
acetamido,C#CCOC(=O)NCNC(C)=O,C#CCOC(=O)[N]CNC(C)=O + [H],467
nitro,C#CCOC(=O)NC[N+](=O)[O-],C#CCOC(=O)[N]C[N+](=O)[O-] + [H],469
acetoxy,C#CCOC(=O)NCOC(C)=O,C#CCOC(=O)[N]COC(C)=O + [H],470

substituent,molecule,product,bond dissociation enthalpy (kJ/mol)
acetoxy,CC(=O)OCc1cccc(OS(=O)(=O)O)c1,CC(=O)OCc1cc[c]c(OS(=O)(=O)O)c1 + [H],480
tert-butyl,CC(C)(C)Cc1cccc(OS(=O)(=O)O)c1,CC(C)(C)Cc1cc[c]c(OS(=O)(=O)O)c1 + [H],483
cyclopropyl,O=S(=O)(O)Oc1cccc(CC2CC2)c1,O=S(=O)(O)Oc1[c]ccc(CC2CC2)c1 + [H],484
H,Cc1cccc(OS(=O)(=O)O)c1,Cc1cc[c]c(OS(=O)(=O)O)c1 + [H],484
mercapto,O=S(=O)(O)Oc1cccc(CS)c1,O=S(=O)(O)Oc1[c]ccc(CS)c1 + [H],484
hydroxymethyl,O=S(=O)(O)Oc1cccc(CCO)c1,O=S(=O)(O)Oc1[c]ccc(CCO)c1 + [H],485
methylsulfonyl,CS(=O)(=O)Cc1cccc(OS(=O)(=O)O)c1,CS(=O)(=O)Cc1cc[c]c(OS(=O)(=O)O)c1 + [H],485

## Imine formation with methylamine with CN

substituent,molecule,product,reaction enthalpy (kJ/mol)
trifluoromethyl,O=C(CO)CC(F)(F)F,CN=C(CO)CC(F)(F)F + O,-14
bromo,O=C(CO)CBr,CN=C(CO)CBr + O,-12
carboxy,O=C(O)CC(=O)CO,CN=C(CO)CC(=O)O + O,-10
4-(trifluoromethyl)phenyl,O=C(CO)Cc1ccc(C(F)(F)F)cc1,CN=C(CO)Cc1ccc(C(F)(F)F)cc1 + O,-8
mercapto,O=C(CO)CS,CN=C(CO)CS + O,-7
H,CC(=O)CO,CN=C(C)CO + O,-7
benzyl,O=C(CO)CCc1ccccc1,CN=C(CO)CCc1ccccc1 + O,-6
cyclopropyl,O=C(CO)CC1CC1,CN=C(CO)CC1CC1 + O,-6
ethynyl,C#CCC(=O)CO,C#CCC(CO)=NC + O,-6
silyl,O=C(CO)C[SiH3],CN=C(CO)C[SiH3] + O,-5
carbamoyl,NC(=O)CC(=O)CO,CN=C(CO)CC(N)=O + O,-5
phenyl,O=C(CO)Cc1ccccc1,CN=C(CO)Cc1ccccc1 + O,-4
methyl,CCC(=O)CO,CCC(CO)=NC + O,-3
ethyl,CCCC(=O)CO,CCCC(CO)=NC + O,-3
methoxy,COCC(=O)CO,CN=C(CO)COC + O,-3
acetamido,CC(=O)NCC(=O)CO,CN=C(CO)CNC(C)=O + O,-3
tert-butyl,CC(C)(C)CC(=O)CO,CN=C(CO)CC(C)(C)C + O,-2
hydroxymethyl,O=C(CO)CCO,CN=C(CO)CCO + O,4
dihydroxyboryl,O=C(CO)CB(O)O,CN=C(CO)CB(O)O + O,6
dimethylphosphino,CP(C)CC(=O)CO,CN=C(CO)CP(C)C + O,8